Isomers (calculated, isolated molecules, 298.15 K):

C11H11F3N2O4S (±1.3 kJ/mol)

isomer	enthalpy above the lowest of these (kJ/mol)
CC(=O)N[C@]1(C(F)(F)F)CS[C@@H]1C(=O)Oc1cc(C)no1	0.0
CC(=O)N[C@]1(C(F)(F)F)CS[C@H]1C(=O)Oc1cc(C)no1	6.5

C9H14O2 (±0.9 kJ/mol)

isomer	enthalpy above the lowest of these (kJ/mol)
COC/C=C(/C1CC1)[C@H]1CO1	2.1
COC/C=C(\C1CC1)[C@H]1CO1	0.0

C7H6BrNO (±1.9 kJ/mol)

isomer	enthalpy above the lowest of these (kJ/mol)
O=C(CBr)c1ccncc1	28.4
C=C/C=C(\Br)C(=O)CC#N	137.5
Brc1ncccc1[C@H]1CO1	128.8
O=C(Br)Cc1ccncc1	0.0
N#C[C@H](CBr)c1ccco1	91.5

C10H13FN6O4S (±4 kJ/mol)

isomer	enthalpy above the lowest of these (kJ/mol)
CN[C@H](OC)n1ccc(S(=O)(=O)Nc2nc(O)nc(F)n2)c1	0.0
CN[C@](C)(COc1ccc(F)cn1)NS(=O)(=O)c1nnno1	318.4

C13H15NO3S (±1.2 kJ/mol)

isomer	enthalpy above the lowest of these (kJ/mol)
O=C(O[C@H]1OCN[C@@H]2CSC[C@H]12)c1ccccc1	0.0
O=C(O[C@H]1OCN[C@@H]2CSC[C@@H]12)c1ccccc1	10.2
O=C(O[C@H]1OCN[C@H]2CSC[C@@H]12)c1ccccc1	3.8
O=C(O[C@H]1OCN[C@H]2CSC[C@H]12)c1ccccc1	25.6

C11H15NS (±2 kJ/mol)

isomer	enthalpy above the lowest of these (kJ/mol)
CN(C)CC(=S)Cc1ccccc1	111.7
S[C@H]1CCC[C@@H](c2ccccc2)N1	8.2
CC(C)(C)[C@H](C#N)Cc1cccs1	33.0
S[C@@H]1CC[C@@H](c2ccncc2)CC1	0.0
Cc1cnc(S)cc1[C@H](C)C1CC1	90.3